Isomers (calculated, gas phase, 298.15 K, from a machine-learned potential, ±0.3 kcal/mol)

C11H18FNO3

isomer                                 relative enthalpy (kcal/mol)
COC(=O)[C@@H]1CCC[C@](F)(C(C)=O)CCN1   0.0
COC(=O)[C@@H]1CCC[C@@](F)(C(C)=O)CCN1  2.4

C5H10SSi

isomer                       relative enthalpy (kcal/mol)
[SiH3][C@@H]1C[C@H]1/C=C\S   0.0
[SiH3][C@@H]1C[C@@H]1/C=C\S  0.2
[SiH3][C@@H]1C[C@@H]1/C=C/S  0.9
[SiH3][C@@H]1C[C@H]1/C=C/S   0.9

C14H13NO3

isomer                                     relative enthalpy (kcal/mol)
N#Cc1ccc([C@@H]2CC[C@@H](CC(=O)O)C2=O)cc1  0.0
N#Cc1ccc([C@@H]2CC[C@H](CC(=O)O)C2=O)cc1   0.6

C14H11BrN4

isomer                                relative enthalpy (kcal/mol)
Cc1ccc(/C=C/c2cc3nc[nH]c3nn2)c(Br)c1  0.0
Cc1ccc(/C=C\c2cc3nc[nH]c3nn2)c(Br)c1  2.5

C5H7ClO2S

isomer                        relative enthalpy (kcal/mol)
C[S@@](=O)[C@@H](C=O)/C=C\Cl  0.0
C[S@@](=O)[C@H](C=O)/C=C\Cl   0.6
C[S@@](=O)[C@H](C=O)/C=C/Cl   1.2
C[S@@](=O)[C@@H](C=O)/C=C/Cl  1.3

C15H20

isomer                         relative enthalpy (kcal/mol)
C=C(C)/C=C/c1cccc(C(C)(C)C)c1  0.0
C=C(C)/C=C\c1cccc(C(C)(C)C)c1  5.3